Reaction enthalpies from bond strengths (calculated, isolated molecules, 298.15 K, bond dissociation enthalpies in kcal/mol, ±0.5 kcal/mol)

O=[N+]([O-])c1ccc[nH]1 + Cl → O=[N+]([O-])c1ccc(Cl)[nH]1 + [H][H]; broken C-H in O=[N+]([O-])c1ccc[nH]1 120.3, Cl-H in Cl 103.0; formed C-Cl in O=[N+]([O-])c1ccc(Cl)[nH]1 101.0, H-H in [H][H] 104.1; ΔH 223.3 - 205.1 = 18.2 kcal/mol

OCc1ccc(F)[nH]1 + Cl → Fc1ccc(CCl)[nH]1 + O; broken C-O in OCc1ccc(F)[nH]1 79.6, Cl-H in Cl 103.0; formed C-Cl in Fc1ccc(CCl)[nH]1 69.1, O-H in O 118.6; ΔH 182.6 - 187.7 = -5.1 kcal/mol

Sc1ccc(Br)[nH]1 + Cl → Clc1ccc(Br)[nH]1 + S; broken C-S in Sc1ccc(Br)[nH]1 95.7, Cl-H in Cl 103.0; formed C-Cl in Clc1ccc(Br)[nH]1 101.3, S-H in S 90.9; ΔH 198.7 - 192.2 = 6.5 kcal/mol

c1c[nH]c(C2CC2)c1 + OO → Oc1ccc[nH]1 + OC1CC1; broken C-C in c1c[nH]c(C2CC2)c1 119.9, O-O in OO 50.1; formed C-O in Oc1ccc[nH]1 115.5, C-O in OC1CC1 102.7; ΔH 170.0 - 218.2 = -48.2 kcal/mol

c1cc[nH]c1 + BrBr → Br + Brn1cccc1; broken H-N in c1cc[nH]c1 95.1, Br-Br in BrBr 46.0; formed H-Br in Br 87.2, N-Br in Brn1cccc1 38.6; ΔH 141.1 - 125.8 = 15.3 kcal/mol